Conformers of CC(=O)N(CN)[C@@H]1CCO[C@@](Br)(/C=C/c2cncc(CO)n2)C1 (computed, isolated molecules, atoms numbered as in the SMILES, hydrogens last, from a machine-learned potential, ±0.4 kJ/mol):

conformer  shape                                                                                                                                                                                           ΔE (kJ/mol)
1          C1-C2-N4-C5 -8°; C2-N4-C5-N6 96°; N4-C5-N6-H29 57°; C2-N4-C7-C8 -152°; O10-C11-C13-C14 120°; hydrogen bond O21-H···N22 2.00 Å                                                                   0.0
2          C1-C2-N4-C5 -10°; C2-N4-C5-N6 100°; N4-C5-N6-H29 60°; C2-N4-C7-C8 -151°; O10-C11-C13-C14 135°; N4 on C7 equatorial; Br12 on C11 equatorial; C13 on C11 axial; hydrogen bond O21-H···N22 2.01 Å  2.1
3          C1-C2-N4-C5 4°; C2-N4-C5-N6 107°; N4-C5-N6-H29 -71°; C2-N4-C7-C8 64°; O10-C11-C13-C14 139°; N4 on C7 equatorial; Br12 on C11 equatorial; C13 on C11 axial; hydrogen bond O21-H···N22 2.01 Å     3.3
4          C1-C2-N4-C5 179°; C2-N4-C5-N6 75°; N4-C5-N6-H29 170°; C2-N4-C7-C8 -120°; O10-C11-C13-C14 -2°; hydrogen bond O21-H···N22 2.01 Å                                                                  3.4